Calculated electron affinities of radicals (gas phase, 298.15 K, ±0.02 eV)

{"radical": "CCCOC(=O)[N]CC(C)C", "anion": "CCCOC(=O)[N-]CC(C)C", "electron_affinity_ev": 2.665}